Computed bond strengths (gas phase, 298.15 K, machine-learned potential, ±0.019 eV)

**CN(C[SiH3])N=O**

bond: radicals formed, bond dissociation enthalpy (eV)
- C-H: [CH2]N(C[SiH3])N=O + hydrogen atom ([H]), 3.949
- Si-H: CN(C[SiH2])N=O + hydrogen atom ([H]), 3.900
- C-H: CN([CH][SiH3])N=O + hydrogen atom ([H]), 3.736
- C-Si: [CH2]N(C)N=O + [SiH3], 3.202
- C-N: methyl radical ([CH3]) + O=N[N]C[SiH3], 3.006
- C-N: C[N]N=O + [CH2][SiH3], 2.822
- N-N: C[N]C[SiH3] + [N]=O, 1.916

**C#CCCN(C)C=O**

- C-H: [C]#CCCN(C)C=O + hydrogen atom ([H]), 5.774
- C-C: [C]#C + [CH2]CN(C)C=O, 5.460
- C-H: C#CC[CH]N(C)C=O + hydrogen atom ([H]), 4.119
- C-H: C#CCCN(C)[C]=O + hydrogen atom ([H]), 4.109
- C-N: C#CC[CH2] + C[N]C=O, 4.100
- C-H: C#CCCN([CH2])C=O + hydrogen atom ([H]), 4.070
- C-N: C#CCC[N]C + formyl radical ([CH]=O), 4.061
- C-N: C#CCC[N]C=O + methyl radical ([CH3]), 4.036
- C-H: C#C[CH]CN(C)C=O + hydrogen atom ([H]), 3.899
- C-C: C#C[CH2] + [CH2]N(C)C=O, 3.124